# Reaction energies, calculated (gas phase, 298.15 K, machine-learned potential, ±3 kJ/mol)

| reaction | reaction enthalpy (kJ/mol) |
| --- | --- |
| O=C1CCC(CO)CC1CO + C (methane) = CC1CC(CO)CCC1=O + CO (methanol) | 32 |
| O=C1CCC(CO)CC1CO + ClCl (chlorine) = O=C1CCC(CO)CC1(Cl)CO + Cl (hydrogen chloride) | -130 |
| O=C1CCC(CO)CC1CO + O (water) = OCC1CCC(O)(O)C(CO)C1 | -28 |
| O=C1CCC(CO)CC1CO + CN (methylamine) = CN=C1CCC(CO)CC1CO + O (water) | 2 |
| O=C1CCC(CO)CC1Cc1ccccc1 + CO (methanol) = COC1(O)CCC(CO)CC1Cc1ccccc1 | -44 |
| O=C1CCC(CO)CC1Cc1ccccc1 + O[N+](=O)[O-] (nitric acid) = O=C1CCC(CO)CC1Cc1ccc([N+](=O)[O-])cc1 + O (water) | -129 |
| O=C1CCC(CO)CC1Cc1ccccc1 = O=CC1CCC(=O)C(Cc2ccccc2)C1 + [H][H] (hydrogen) | 72 |
| O=C1CCC(CO)CC1Cc1ccccc1 + O[N+](=O)[O-] (nitric acid) = O=C1CCC(CO)CC1Cc1ccccc1[N+](=O)[O-] + O (water) | -121 |
| O=C1CCC(CO)CC1Cl + CO (methanol) = COC1(O)CCC(CO)CC1Cl | -53 |
| O=C1CCC(CO)CC1Cl + C#N (hydrogen cyanide) = N#CC1(O)CCC(CO)CC1Cl | -64 |
| O=C1CCC(CO)CC1Cl = O=C1C=CC(CO)CC1 + Cl (hydrogen chloride) | 43 |
| O=C1CCC(CO)CC1Cl = C=C1CCC(=O)C(Cl)C1 + O (water) | 32 |
| O=C1CCC(CO)CC1O = O=C1CCC(CO)CC1=O + [H][H] (hydrogen) | 106 |
| O=C1CCC(CO)CC1O + [H][H] (hydrogen) = OCC1CCC(O)C(O)C1 | -62 |
| O=C1CCC(CO)CC1O = C=C1CCC(=O)C(O)C1 + O (water) | 31 |
| O=C1CCC(CO)CC1O + O (water) = OCC1CCC(O)(O)C(O)C1 | -34 |
| O=C1CCC(CO)CC1S + CN (methylamine) = CN=C1CCC(CO)CC1S + O (water) | -4 |
| O=C1CCC(CO)CC1S + O (water) = OCC1CCC(O)(O)C(S)C1 | -24 |
| O=C1CCC(CO)CC1S + NO (hydroxylamine) = OCC1CCC(=NO)C(S)C1 + O (water) | -47 |
| O=C1CCC(CO)CC1S = C=C1CCC(=O)C(S)C1 + O (water) | 30 |
| O=C1CCC(CO)CC1[N+](=O)[O-] + O (water) = O=[N+]([O-])C1CC(CO)CCC1(O)O | -49 |
| O=C1CCC(CO)CC1[N+](=O)[O-] + C (methane) = CC1CCC(=O)C([N+](=O)[O-])C1 + CO (methanol) | 22 |
| O=C1CCC(CO)CC1[N+](=O)[O-] + [H][H] (hydrogen) = O=[N+]([O-])C1CC(CO)CCC1O | -88 |
| O=C1CCC(CO)CC1[N+](=O)[O-] = O=CC1CCC(=O)C([N+](=O)[O-])C1 + [H][H] (hydrogen) | 76 |
| O=C1CCC(CO)CC1c1ccccc1 = O=CC1CCC(=O)C(c2ccccc2)C1 + [H][H] (hydrogen) | 73 |
| O=C1CCC(CO)CC1c1ccccc1 + O[N+](=O)[O-] (nitric acid) = O=C1CCC(CO)CC1c1ccc([N+](=O)[O-])cc1 + O (water) | -130 |
| O=C1CCC(CO)CC1c1ccccc1 + [H][H] (hydrogen) = OCC1CCC(O)C(c2ccccc2)C1 | -73 |
| O=C1CCC(CO)CC1c1ccccc1 + C (methane) = CC1CCC(=O)C(c2ccccc2)C1 + CO (methanol) | 22 |
| O=C1CCC(Cc2ccccc2)CC1 + O[N+](=O)[O-] (nitric acid) = O=C1CCC(Cc2ccccc2[N+](=O)[O-])CC1 + O (water) | -115 |
| O=C1CCC(Cc2ccccc2)CC1 + [H][H] (hydrogen) = OC1CCC(Cc2ccccc2)CC1 | -63 |
| O=C1CCC(Cc2ccccc2)CC1 + ClCl (chlorine) = O=C1CCC(Cc2ccccc2)C(Cl)C1 + Cl (hydrogen chloride) | -132 |
| O=C1CCC(Cc2ccccc2)CC1 + O[N+](=O)[O-] (nitric acid) = O=C1CCC(Cc2ccc([N+](=O)[O-])cc2)CC1 + O (water) | -128 |